Distorted molecules: calculated positions (Å) and forces (eV/Å, ±0.009); atoms in the order of the SMILES, hydrogens last

CC(=O)CCCc1ccc(C(F)(F)F)cc1

Energy above the relaxed shape: 8.64 eV

atom x y z Fx Fy Fz
C1 3.57 0.77 -0.20 -5.79 4.33 3.27
C2 2.77 0.10 0.96 0.50 -0.29 2.77
O3 2.80 0.48 2.15 -0.01 -0.57 -3.05
C4 1.93 -1.16 0.58 -1.31 0.06 -2.49
C5 0.90 -1.68 1.67 3.05 4.33 -3.63
C6 -0.17 -0.75 1.94 6.15 2.11 9.90
C7 -0.83 -0.24 0.99 -8.61 4.82 -15.18
C8 -0.54 1.17 0.23 0.84 -9.17 6.37
C9 -1.32 1.62 -0.62 -6.53 3.66 -10.85
C10 -2.25 0.76 -1.47 2.71 0.68 5.36
C11 -2.87 1.23 -2.64 -3.16 -3.03 -3.00
F12 -4.19 0.64 -2.78 1.63 1.58 0.63
F13 -2.99 2.52 -2.74 0.12 0.66 -0.63
F14 -2.29 0.65 -3.75 0.14 1.54 0.61
C15 -2.52 -0.47 -0.94 -2.81 -3.42 -3.96
C16 -1.88 -1.09 0.07 5.86 1.74 6.63
H17 4.22 1.60 0.16 -0.83 -0.67 -0.23
H18 4.09 0.08 -0.66 2.38 -3.47 -2.99
H19 2.57 1.17 -0.77 2.94 -0.70 0.55
H20 2.67 -2.02 0.24 -1.55 1.70 0.50
H21 1.23 -0.81 -0.34 1.98 -1.01 1.48
H22 0.48 -2.51 1.44 -1.98 -5.38 -1.99
H23 1.54 -1.81 2.39 2.71 -0.84 4.91
H24 0.24 0.18 2.63 0.13 -1.45 -1.86
H25 -0.70 -0.99 2.78 -2.17 -1.96 1.63
H26 -0.24 1.74 0.95 3.27 3.95 3.72
H27 -1.30 2.71 -1.09 0.26 -2.10 1.65
H28 -3.24 -1.26 -1.53 1.53 2.39 1.24
H29 -1.80 -2.10 0.55 -1.46 0.52 -1.35

CO/C=N\C(=O)CSC

Energy above the relaxed shape: 1.49 eV

atom x y z Fx Fy Fz
C1 0.71 1.94 -0.03 0.95 0.52 -0.65
O2 -0.01 2.40 1.12 1.96 -0.17 -2.54
C3 -0.89 1.54 1.46 -2.10 8.60 9.55
N4 -1.43 0.51 1.30 -1.89 -6.44 -3.10
C5 -1.24 -0.26 0.16 -0.26 -1.15 -0.61
O6 -1.53 0.12 -0.96 0.07 0.04 0.12
C7 -0.78 -1.67 0.43 -0.02 -0.06 -0.11
S8 1.02 -1.78 0.36 0.00 0.02 0.02
C9 1.25 -1.58 -1.42 -0.02 0.02 0.01
H10 1.50 2.66 -0.18 0.07 -0.06 -0.14
H11 0.04 1.90 -0.90 0.02 0.04 0.00
H12 1.13 0.95 0.16 0.02 0.03 0.01
H13 -1.37 2.12 2.52 1.18 -1.36 -2.57
H14 -1.06 -1.97 1.44 0.00 0.01 0.02
H15 -1.22 -2.34 -0.30 0.01 -0.03 0.00
H16 0.78 -2.40 -1.96 -0.01 0.00 0.00
H17 2.33 -1.60 -1.60 0.01 0.00 -0.01
H18 0.84 -0.63 -1.77 0.00 -0.02 0.00

NC(=O)CC(=O)OC(=O)COC(F)(F)F

Energy above the relaxed shape: 0.91 eV

atom x y z Fx Fy Fz
N1 -2.28 0.38 -2.88 0.00 0.03 -0.02
C2 -1.56 0.34 -1.74 0.00 -0.01 0.01
O3 -1.42 -0.67 -1.08 0.01 0.00 0.01
C4 -0.90 1.67 -1.36 -0.03 0.02 -0.02
C5 -0.93 1.94 0.12 -0.06 0.09 -0.02
O6 -1.44 2.91 0.60 0.04 -0.07 -0.02
O7 -0.42 0.98 0.96 0.05 -0.08 0.05
C8 0.58 0.13 0.57 -0.02 0.08 -0.04
O9 1.41 0.38 -0.25 0.02 -0.02 0.02
C10 0.47 -1.14 1.38 -0.10 0.17 0.08
O11 1.58 -1.99 1.17 1.18 -0.54 0.16
C12 2.57 -1.84 2.07 1.89 -1.34 -0.70
F13 2.20 -2.23 3.29 0.75 -0.21 -0.83
F14 3.79 -2.74 1.61 -4.10 2.99 1.55
F15 2.98 -0.58 2.18 0.34 -1.04 -0.25
H16 -2.69 -0.47 -3.21 0.00 0.00 0.00
H17 -2.40 1.22 -3.41 0.00 -0.03 0.02
H18 -1.39 2.51 -1.84 0.02 -0.02 0.02
H19 0.14 1.61 -1.69 0.01 0.00 0.00
H20 0.33 -0.89 2.43 0.00 0.00 0.00
H21 -0.41 -1.67 1.02 0.02 -0.03 -0.01

C=CCC(=O)CCC(C)=O

Energy above the relaxed shape: 0.52 eV

atom x y z Fx Fy Fz
C1 -1.63 -3.54 -1.58 -0.03 0.02 0.00
C2 -1.59 -2.25 -1.29 0.21 -0.20 -0.06
C3 -0.34 -1.43 -1.31 2.56 -1.86 -0.66
C4 -0.09 -0.66 -0.04 0.23 -0.10 0.02
O5 -0.95 -0.50 0.80 -0.03 -0.03 -0.07
C6 1.30 -0.08 0.12 0.01 0.02 0.01
C7 1.30 1.07 1.11 -0.01 -0.01 0.00
C8 0.47 2.24 0.61 -0.01 0.02 -0.03
C9 0.13 3.30 1.61 -0.01 -0.02 0.00
O10 0.11 2.30 -0.55 0.00 -0.01 0.03
H11 -0.74 -4.09 -1.86 0.01 0.01 0.01
H12 -2.56 -4.10 -1.56 -0.03 0.00 0.00
H13 -2.50 -1.73 -1.01 0.01 0.05 0.01
H14 0.71 -2.18 -1.58 -3.09 2.21 0.78
H15 -0.38 -0.67 -2.10 0.17 -0.13 -0.04
H16 1.66 0.24 -0.85 0.00 -0.01 -0.01
H17 1.95 -0.88 0.46 -0.02 0.01 -0.01
H18 0.92 0.76 2.08 0.00 0.00 0.01
H19 2.32 1.44 1.27 0.00 0.00 0.00
H20 -0.29 4.17 1.11 0.00 0.00 0.00
H21 1.00 3.57 2.21 0.00 0.00 0.00
H22 -0.62 2.88 2.30 0.01 0.01 -0.01

CC(=O)[C@H]1CCC=C1c1ccco1

Energy above the relaxed shape: 8.65 eV

atom x y z Fx Fy Fz
C1 -0.49 -0.31 2.37 3.28 -4.11 -2.14
C2 -1.44 -0.10 1.14 24.91 11.62 2.32
O3 -2.39 -0.48 1.22 -25.10 -10.23 -0.09
C4 -0.86 0.97 0.21 -2.39 -6.75 -6.82
C5 -0.34 2.14 0.68 -1.00 5.29 5.74
C6 1.08 2.28 0.68 0.94 -11.25 5.81
C7 1.52 1.17 -0.17 -1.58 -4.75 -2.69
C8 0.35 0.35 -0.59 2.67 4.19 3.56
C9 0.25 -0.86 -1.35 -5.60 3.66 3.48
C10 -0.82 -1.59 -1.60 1.66 -3.71 -2.73
C11 -0.23 -2.77 -2.51 -10.07 0.62 3.13
C12 0.96 -2.52 -2.60 11.15 3.46 -1.12
O13 1.27 -1.23 -1.87 8.18 -5.13 -5.20
H14 -0.09 0.47 2.99 0.23 0.83 -0.09
H15 0.48 -1.03 1.90 -2.28 2.36 1.34
H16 -0.95 -1.07 2.97 -0.52 -0.05 0.56
H17 -1.68 0.97 -0.62 0.88 0.97 1.38
H18 -0.60 3.00 0.22 -1.83 2.33 -2.46
H19 -0.68 2.48 1.70 -0.10 -0.89 -0.49
H20 1.64 2.04 1.86 -1.54 0.43 -2.86
H21 1.52 3.04 0.48 4.42 9.74 -2.58
H22 2.58 0.81 -0.40 -1.63 0.94 0.23
H23 -1.77 -1.52 -1.27 -2.82 0.24 0.91
H24 -0.89 -3.57 -2.78 0.44 -0.10 -0.42
H25 1.94 -2.83 -3.15 -2.29 0.29 1.23

COC(=O)C/C(O)=C/C(N)=O

Energy above the relaxed shape: 1.27 eV

atom x y z Fx Fy Fz
C1 3.37 -0.84 -1.77 -2.17 4.35 4.00
O2 1.93 -0.84 -1.92 -0.85 -0.05 -0.55
C3 1.15 -0.14 -1.00 5.03 0.15 -0.92
O4 1.75 0.39 -0.09 -1.11 0.16 0.51
C5 -0.23 -0.06 -1.44 -0.63 -2.20 1.98
C6 -1.19 0.09 -0.27 -1.79 -0.74 -4.72
O7 -2.43 -0.09 -0.82 -0.79 0.42 2.37
C8 -0.98 0.33 0.98 -0.88 0.83 4.29
C9 -2.17 0.46 1.98 0.37 -0.73 -4.22
N10 -1.79 0.68 3.21 -4.92 0.18 2.66
O11 -3.37 0.34 1.58 1.92 0.21 1.07
H12 3.58 -1.29 -0.83 0.36 -0.23 0.67
H13 3.78 -1.36 -2.50 1.50 -2.55 -3.80
H14 3.80 0.22 -1.76 -0.77 -1.38 -0.05
H15 -0.39 -1.04 -1.92 -0.43 0.65 0.12
H16 -0.35 0.69 -2.16 -0.23 1.11 -0.89
H17 -3.08 0.04 0.00 1.09 -0.24 -1.51
H18 0.02 0.49 1.36 0.03 -0.05 -0.07
H19 -0.90 0.84 3.52 2.30 0.30 0.44
H20 -2.60 0.79 3.90 1.99 -0.21 -1.38